# Isomers, computed (isolated molecules, 298.15 K, ±0.2 kcal/mol)

## C12H18N2OS2

isomer: ΔH relative to the lowest isomer listed (kcal/mol)
O[C@@H](c1nncs1)[C@@]12CCCC[C@H]1SCCC2: 2.7
O[C@@H](c1nncs1)[C@@]12CCCC[C@@H]1SCCC2: 0.7
O[C@@H](c1nncs1)[C@]12CCCC[C@H]1SCCC2: 0.0
O[C@@H](c1nncs1)[C@]12CCCC[C@@H]1SCCC2: 0.0

## C7H11F3N2

FC(F)(F)C[C@@]12CNCC[C@H]1N2: 40.1
FC(F)(F)C[C@@]12CNCC[C@@H]1N2: 0.0